**Conformers (calculated, gas phase, atoms numbered as in the SMILES, hydrogens last, ±0.1 kcal/mol)**

CC(C)[C@H]1C[C@@H](N)CC[C@H]2SCCC[C@H]2[C@@H]1B(O)O

{"conformer": "1", "shape": "C1-C2-C4-C5 175°; C5-C6-N7-H31 -74°; C15-C16-B17-O18 134°; C16-B17-O18-H46 -4°; C16-B17-O19-H47 178°; C9 on C10 axial; C16 on C15 equatorial", "energy_above_the_lowest_kcal_per_mol": 0.00}
{"conformer": "2", "shape": "C1-C2-C4-C5 168°; C5-C6-N7-H31 175°; C15-C16-B17-O18 -43°; C16-B17-O18-H46 178°; C16-B17-O19-H47 -177°; C9 on C10 axial; C16 on C15 equatorial", "energy_above_the_lowest_kcal_per_mol": 4.09}
{"conformer": "3", "shape": "C1-C2-C4-C5 -60°; C5-C6-N7-H31 -51°; C15-C16-B17-O18 -71°; C16-B17-O18-H46 177°; C16-B17-O19-H47 -1°", "energy_above_the_lowest_kcal_per_mol": 5.17}
{"conformer": "4", "shape": "C1-C2-C4-C5 71°; C5-C6-N7-H31 62°; C15-C16-B17-O18 -49°; C16-B17-O18-H46 -180°; C16-B17-O19-H47 -179°", "energy_above_the_lowest_kcal_per_mol": 6.23}
{"conformer": "5", "shape": "C1-C2-C4-C5 47°; C5-C6-N7-H31 -175°; C15-C16-B17-O18 -26°; C16-B17-O18-H46 180°; C16-B17-O19-H47 178°", "energy_above_the_lowest_kcal_per_mol": 7.95}

CC(C)[C@H]1C[C@H](NC(=O)c2ccccc2)S1

{"conformer": "1", "shape": "C1-C2-C4-C5 70°; C5-C6-N7-C8 131°; C6-N7-C8-O9 -7°; N7-C8-C10-C11 -28°", "energy_above_the_lowest_kcal_per_mol": 0.00}
{"conformer": "2", "shape": "C1-C2-C4-C5 -169°; C5-C6-N7-C8 76°; C6-N7-C8-O9 1°; N7-C8-C10-C11 -22°", "energy_above_the_lowest_kcal_per_mol": 0.01}
{"conformer": "3", "shape": "C1-C2-C4-C5 -174°; C5-C6-N7-C8 130°; C6-N7-C8-O9 -8°; N7-C8-C10-C11 -28°", "energy_above_the_lowest_kcal_per_mol": 0.17}
{"conformer": "4", "shape": "C1-C2-C4-C5 -174°; C5-C6-N7-C8 80°; C6-N7-C8-O9 1°; N7-C8-C10-C11 -20°", "energy_above_the_lowest_kcal_per_mol": 1.40}

CC(C)[C@H]1C[C@@H](NC(=O)c2ccccc2)S1

{"conformer": "1", "shape": "C1-C2-C4-C5 -169°; C5-C6-N7-C8 -130°; C6-N7-C8-O9 7°; N7-C8-C10-C11 -155°", "energy_above_the_lowest_kcal_per_mol": 0.00}
{"conformer": "2", "shape": "C1-C2-C4-C5 -174°; C5-C6-N7-C8 -131°; C6-N7-C8-O9 6°; N7-C8-C10-C11 27°", "energy_above_the_lowest_kcal_per_mol": 1.30}
{"conformer": "3", "shape": "C1-C2-C4-C5 67°; C5-C6-N7-C8 -141°; C6-N7-C8-O9 168°; N7-C8-C10-C11 -44°", "energy_above_the_lowest_kcal_per_mol": 2.75}

CC(C)[C@H]1C[C@@H](NC[C@H]2OCC[C@H]2NO)CC[C@@H]2SCC[C@@H]21

{"conformer": "1", "shape": "C1-C2-C4-C5 73°; C5-C6-N7-C8 -168°; C6-N7-C8-C9 173°; N7-C8-C9-O10 -59°; C12-C13-N14-O15 -177°; hydrogen bond N14-H···N7 2.17 Å", "energy_above_the_lowest_kcal_per_mol": 0.00}
{"conformer": "2", "shape": "C1-C2-C4-C5 -52°; C5-C6-N7-C8 -172°; C6-N7-C8-C9 -178°; N7-C8-C9-O10 65°; C12-C13-N14-O15 64°", "energy_above_the_lowest_kcal_per_mol": 5.35}
{"conformer": "3", "shape": "C1-C2-C4-C5 -51°; C5-C6-N7-C8 -176°; C6-N7-C8-C9 178°; N7-C8-C9-O10 62°; C12-C13-N14-O15 62°", "energy_above_the_lowest_kcal_per_mol": 5.60}
{"conformer": "4", "shape": "C1-C2-C4-C5 73°; C5-C6-N7-C8 -175°; C6-N7-C8-C9 56°; N7-C8-C9-O10 55°; C12-C13-N14-O15 40°", "energy_above_the_lowest_kcal_per_mol": 5.74}
{"conformer": "5", "shape": "C1-C2-C4-C5 -59°; C5-C6-N7-C8 -172°; C6-N7-C8-C9 -104°; N7-C8-C9-O10 178°; C12-C13-N14-O15 -69°; hydrogen bond N14-H···N7 2.29 Å", "energy_above_the_lowest_kcal_per_mol": 6.20}

CC(C)[C@H]1C[C@@H](NC[C@H]2OCC[C@@H]2NO)CC[C@@H]2SCC[C@H]21

{"conformer": "1", "shape": "C1-C2-C4-C5 55°; C5-C6-N7-C8 -161°; C6-N7-C8-C9 94°; N7-C8-C9-O10 -61°; C12-C13-N14-O15 -173°", "energy_above_the_lowest_kcal_per_mol": 0.00}
{"conformer": "2", "shape": "C1-C2-C4-C5 -70°; C5-C6-N7-C8 -63°; C6-N7-C8-C9 -69°; N7-C8-C9-O10 77°; C12-C13-N14-O15 59°", "energy_above_the_lowest_kcal_per_mol": 0.89}
{"conformer": "3", "shape": "C1-C2-C4-C5 76°; C5-C6-N7-C8 -68°; C6-N7-C8-C9 -179°; N7-C8-C9-O10 -60°; C12-C13-N14-O15 -43°", "energy_above_the_lowest_kcal_per_mol": 0.91}
{"conformer": "4", "shape": "C1-C2-C4-C5 76°; C5-C6-N7-C8 -170°; C6-N7-C8-C9 55°; N7-C8-C9-O10 50°; C12-C13-N14-O15 79°", "energy_above_the_lowest_kcal_per_mol": 2.08}
{"conformer": "5", "shape": "C1-C2-C4-C5 -70°; C5-C6-N7-C8 -168°; C6-N7-C8-C9 159°; N7-C8-C9-O10 65°; C12-C13-N14-O15 58°", "energy_above_the_lowest_kcal_per_mol": 2.81}

CC(C)[C@H]1C[C@H](NCc2cnc3nc[nH]c3n2)[C@H](C)CS1

{"conformer": "1", "shape": "C1-C2-C4-C5 46°; C5-C6-N7-C8 75°; C6-N7-C8-C9 72°; N7-C8-C9-C10 41°; C2 on C4 axial; N7 on C6 equatorial; C19 on C18 axial", "energy_above_the_lowest_kcal_per_mol": 0.00}
{"conformer": "2", "shape": "C1-C2-C4-C5 46°; C5-C6-N7-C8 170°; C6-N7-C8-C9 -164°; N7-C8-C9-C10 -129°; C2 on C4 axial; N7 on C6 equatorial; C19 on C18 axial", "energy_above_the_lowest_kcal_per_mol": 0.50}
{"conformer": "3", "shape": "C1-C2-C4-C5 -70°; C5-C6-N7-C8 63°; C6-N7-C8-C9 61°; N7-C8-C9-C10 59°; C2 on C4 axial; N7 on C6 equatorial; C19 on C18 axial", "energy_above_the_lowest_kcal_per_mol": 2.56}
{"conformer": "4", "shape": "C1-C2-C4-C5 159°; C5-C6-N7-C8 169°; C6-N7-C8-C9 -167°; N7-C8-C9-C10 -128°; C2 on C4 axial; N7 on C6 equatorial; C19 on C18 axial", "energy_above_the_lowest_kcal_per_mol": 2.91}
{"conformer": "5", "shape": "C1-C2-C4-C5 -66°; C5-C6-N7-C8 169°; C6-N7-C8-C9 -53°; N7-C8-C9-C10 -82°; C2 on C4 axial; N7 on C6 equatorial; C19 on C18 axial", "energy_above_the_lowest_kcal_per_mol": 3.11}